Enthalpies of isomers, computed (isolated molecules, 298.15 K)

C5H5ClOS (±0.016 eV):

isomer: ΔH relative to the lowest isomer listed (eV)
- Oc1ccc(CCl)s1: 0.000
- Sc1ccc(CCl)o1: 0.254
- CSc1cocc1Cl: 0.539
- C#CCOC(=S)CCl: 2.055

C7H7ClOS (±0.009 eV):

- ClC[C@@H]1O[C@@H]1c1cccs1: 0.000
- ClC[C@@H]1O[C@H]1c1cccs1: 0.003

C16H18N2 (±0.03 eV):

- c1ccc(Nc2cncc3c2CCCCC3)cc1: 0.000
- C[C@@H](c1cnccn1)[C@H]1CCCc2ccccc21: 0.025
- c1cnc(CCCc2ccc3c(c2)CCC3)cn1: 0.074
- Cc1cc(CN[C@@H]2CCc3ccccc32)ccn1: 0.137
- C/N=C(\Cc1ccc(C)cc1)c1ccc(N)cc1: 0.268
- C[C@@H](c1ccnnc1)[C@@H]1CCc2ccccc2C1: 0.808
- Cc1ccc(CN(C)/C=C/c2ccncc2)cc1: 0.835
- c1ccc(N2CCN(c3ccccc3)CC2)cc1: 0.854
- CN(/C=C/c1ccncc1)CCc1ccccc1: 0.864
- C=C[C@@H](N/C=C/c1ccc(C#N)cc1)C1CCC1: 2.146
- C(C#C[C@@H]1CC[C@@H]2CCCC[C@H]21)#Cc1ncc[nH]1: 2.897

C21H26OS2 (±0.015 eV):

- OCC[C@@]1(S)CCC[C@H](SC/C=C\c2cccc3ccccc23)C1: 0.000
- OCC[C@@]1(S)CCC[C@@H](SC/C=C/c2cccc3ccccc23)C1: 0.032
- OCC[C@@]1(S)CCC[C@@H](SC/C=C\c2cccc3ccccc23)C1: 0.119
- OCC[C@@]1(S)CCC[C@H](SC/C=C/c2cccc3ccccc23)C1: 0.274

C6H11NO5S (±0.02 eV):

- CC(=O)NC[C@@H](C(=O)O)S(C)(=O)=O: 0.000
- CC(=O)C[C@@H](NS(C)(=O)=O)C(=O)O: 0.310
- CC(=O)CS(=O)(=O)NCOC(C)=O: 0.681
- CC(=O)OCOC(=N)CS(C)(=O)=O: 1.042

C13H10N2O (±0.03 eV):

- N#Cc1ccc(O)cc1Nc1ccccc1: 0.000
- N#Cc1ccnc(COc2ccccc2)c1: 0.694
- N#CC1(C(=O)c2cccc3c[nH]cc23)CC1: 1.151

C12H12N2O2 (±0.03 eV):

- N#Cc1ccc(CN(C=O)C[C@@H]2CO2)cc1: 0.000
- CC(=O)CC[C@@H](N=O)c1ccc(C#N)cc1: 1.026
- Nc1ccc([C@@H](Cc2ccco2)N=O)cc1: 1.367
- Nc1ccc(C[C@@H](N=O)c2ccco2)cc1: 1.413

C11H20N2O4S2 (±0.013 eV):

- C=C(N)CN(CO)[C@@]1(S(C)(=O)=O)CC[C@@H](C=O)CS1: 0.000
- C=C(N)CN(CO)[C@@]1(S(C)(=O)=O)CC[C@H](C=O)CS1: 0.108